# Conformers of C[S@](=O)[C@H](CC(=O)O)N=O, calculated (isolated molecules, atoms numbered as in the SMILES, hydrogens last, ±0.004 eV)

| conformer | shape | relative energy (eV) |
| --- | --- | --- |
| 1 | C1-S2-C4-C5 174°; S2-C4-C5-C6 174°; C4-C5-C6-O7 -16°; C5-C6-O8-H17 179°; S2-C4-N9-O10 110° | 0.000 |
| 2 | C1-S2-C4-C5 179°; S2-C4-C5-C6 80°; C4-C5-C6-O7 13°; C5-C6-O8-H17 -179°; S2-C4-N9-O10 103° | 0.012 |
| 3 | C1-S2-C4-C5 71°; S2-C4-C5-C6 158°; C4-C5-C6-O7 -17°; C5-C6-O8-H17 179°; S2-C4-N9-O10 133° | 0.013 |
| 4 | C1-S2-C4-C5 162°; S2-C4-C5-C6 173°; C4-C5-C6-O7 -6°; C5-C6-O8-H17 180°; S2-C4-N9-O10 -100° | 0.068 |
| 5 | C1-S2-C4-C5 155°; S2-C4-C5-C6 73°; C4-C5-C6-O7 4°; C5-C6-O8-H17 -180°; S2-C4-N9-O10 -108° | 0.084 |